**Geometry and vibrations (calculated, gas phase, Å, at the energy minimum)**

C[C@H](O)O[C@@]1(C(F)F)C[C@@H]1N, C6H11F2NO2

Frequencies (harmonic, cm-1): 48, 58, 108, 148, 183, 207, 225, 245, 270, 321, 347, 415, 439, 471, 481, 502, 575, 612, 633, 814, 852, 864, 903, 932, 959, 982, 1019, 1048, 1063, 1090, 1130, 1138, 1145, 1171, 1179, 1273, 1284, 1308, 1332, 1384, 1400, 1405, 1426, 1454, 1480, 1491, 1497, 1502, 1664, 3020, 3059, 3133, 3146, 3150, 3151, 3154, 3249, 3509, 3594, 3832
Zero-point energy: 112.2 kcal/mol
Entropy at 298.15 K (vibrations below 60 cm^-1 counted as 60): 441.6 J/(mol K)
Rotational constants (GHz): 1.543, 0.874, 0.668

22
C[C@H](O)O[C@@]1(C(F)F)C[C@@H]1N C6H11F2NO2
N -2.663 0.128 -1.474
F -0.050 2.221 -1.436
H -3.078 1.037 -1.313
O 2.467 0.966 0.776
H 0.851 -1.061 2.798
O 0.181 0.490 0.788
C 1.497 0.007 1.060
C 1.570 -0.289 2.533
H -3.416 -0.538 -1.585
H -0.553 -1.993 0.163
C -0.369 0.126 -0.432
H -2.213 -0.218 0.636
C -1.819 -0.246 -0.374
F 1.431 0.675 -1.856
H -0.448 0.606 -2.532
H -0.738 -1.707 -1.639
H 2.484 1.104 -0.175
H 1.653 -0.891 0.454
C 0.090 0.890 -1.634
H 1.339 0.619 3.087
C -0.785 -1.307 -0.636
H 2.572 -0.619 2.794

C[C@H](O)O[C@H]1CCN[C@H](CCc2nn(Cc3nnno3)cc2Cl)S1, C13H19ClN6O3S

Frequencies (harmonic, cm-1): 10, 12, 16, 31, 37, 43, 48, 64, 99, 108, 132, 167, 174, 194, 210, 214, 232, 245, 266, 272, 306, 320, 340, 354, 372, 400, 407, 462, 472, 500, 510, 538, 544, 585, 621, 630, 649, 664, 668, 692, 696, 719, 753, 766, 784, 798, 810, 846, 864, 897, 923, 932, 951, 965, 974, 1005, 1015, 1042, 1046, 1069, 1076, 1081, 1102, 1108, 1116, 1119, 1145, 1163, 1173, 1181, 1194, 1209, 1232, 1246, 1280, 1305, 1314, 1319, 1334, 1344, 1360, 1374, 1376, 1387, 1392, 1397, 1403, 1404, 1412, 1413, 1441, 1469, 1469, 1479, 1481, 1485, 1492, 1493, 1497, 1499, 1512, 1518, 1584, 1600, 2986, 3019, 3030, 3044, 3052, 3059, 3059, 3061, 3083, 3087, 3094, 3111, 3132, 3148, 3152, 3156, 3272, 3494, 3722
Zero-point energy: 213.3 kcal/mol
Entropy at 298.15 K (vibrations below 60 cm^-1 counted as 60): 678.3 J/(mol K)
Rotational constants (GHz): 0.439, 0.072, 0.067

43
C[C@H](O)O[C@H]1CCN[C@H](CCc2nn(Cc3nnno3)cc2Cl)S1 C13H19ClN6O3S
N 1.905 0.991 -4.001
O 0.984 -1.041 4.085
C 0.225 -0.609 -0.297
H -0.076 -2.649 4.799
O -1.332 -1.284 3.945
H 4.008 1.177 -3.672
H -1.181 -1.278 6.557
H -0.090 -1.308 -1.076
H 1.015 0.469 -5.794
H 0.525 1.509 -0.068
C 3.024 1.087 -3.246
C -0.160 -1.559 4.698
C -1.670 -2.247 2.979
C 2.592 1.044 -1.943
Cl 3.555 1.093 -0.530
S -0.433 -2.415 1.633
C 0.234 0.814 -0.858
C 1.788 1.138 -5.427
H -2.703 0.265 2.358
N 1.489 4.687 -5.941
H -2.355 -1.148 -0.175
N 0.779 0.920 -3.261
H -0.763 1.090 -1.193
C 1.415 2.531 -5.815
C -0.311 -0.888 6.035
H -3.988 -0.292 1.297
N 0.455 2.884 -6.607
H -1.707 -3.243 3.431
H 0.580 -1.059 6.634
C -2.991 -0.528 1.668
C -0.701 -0.739 0.899
C -3.025 -1.859 2.415
H -3.364 -2.656 1.751
N 0.556 4.261 -6.647
H -0.434 0.182 5.881
H -3.726 -1.786 3.248
C 1.185 0.942 -1.995
H 1.090 -1.512 3.249
H 2.740 0.876 -5.884
O 2.119 3.548 -5.349
H -0.420 -0.026 1.677
H 1.235 -0.893 0.002
N -2.068 -0.487 0.539

C[C@H](O)ONc1nncnc1CC#N, C7H9N5O2

Frequencies (harmonic, cm-1): 50, 81, 92, 98, 129, 149, 214, 229, 267, 309, 322, 364, 375, 418, 433, 486, 537, 542, 576, 607, 653, 677, 752, 793, 836, 862, 923, 929, 943, 954, 966, 1054, 1097, 1104, 1113, 1176, 1179, 1192, 1267, 1288, 1333, 1347, 1362, 1385, 1419, 1458, 1459, 1470, 1478, 1498, 1505, 1582, 1604, 2298, 3055, 3058, 3081, 3142, 3144, 3154, 3221, 3492, 3760
Zero-point energy: 109.1 kcal/mol
Entropy at 298.15 K (vibrations below 60 cm^-1 counted as 60): 467.2 J/(mol K)
Rotational constants (GHz): 1.136, 0.604, 0.481

23
C[C@H](O)ONc1nncnc1CC#N C7H9N5O2
N 0.775 3.215 1.111
C -1.354 -1.143 0.817
C -1.917 -2.437 0.288
C 1.282 1.079 -0.469
C 0.481 -0.579 -2.077
H 2.035 -0.916 -0.736
H -1.716 -0.236 -0.839
H -1.591 -2.584 -0.741
C 1.648 -0.097 -1.340
H -1.578 -3.275 0.891
O -1.759 -0.023 0.101
N 1.430 2.282 -0.977
N -0.474 -0.929 -2.627
H 2.402 0.231 -2.053
H 1.258 4.305 -0.548
H -3.003 -2.390 0.313
C 0.825 0.941 0.858
H -1.646 -0.955 1.853
C 1.150 3.306 -0.153
H 0.335 -0.185 2.420
N 0.599 1.996 1.623
O 0.073 -1.310 0.788
N 0.745 -0.295 1.497

C[C@H](O)c1cc(F)nc2ncccc12, C10H9FN2O

Frequencies (harmonic, cm-1): 77, 92, 135, 175, 186, 230, 273, 290, 325, 328, 346, 446, 459, 479, 523, 532, 558, 645, 664, 688, 708, 772, 808, 840, 874, 885, 930, 984, 994, 1010, 1012, 1066, 1078, 1099, 1147, 1173, 1191, 1233, 1282, 1292, 1351, 1376, 1380, 1400, 1406, 1426, 1447, 1496, 1501, 1506, 1544, 1624, 1648, 1659, 3016, 3054, 3138, 3142, 3166, 3205, 3206, 3233, 3832
Zero-point energy: 110.9 kcal/mol
Entropy at 298.15 K (vibrations below 60 cm^-1 counted as 60): 436.8 J/(mol K)
Rotational constants (GHz): 0.800, 0.740, 0.416

23
C[C@H](O)c1cc(F)nc2ncccc12 C10H9FN2O
C 1.061 0.357 1.824
H 1.211 -0.102 2.791
H -0.682 -3.472 0.770
H -0.044 2.606 -3.550
H -0.449 -1.579 2.324
H -1.515 -0.670 -1.217
H 0.946 -2.773 0.706
C -0.104 -2.596 0.483
C -0.603 -1.391 1.257
C 0.033 0.555 -0.333
C -0.889 0.904 -2.519
C 0.847 1.696 -0.560
C 1.807 1.502 1.470
C -0.859 0.173 -1.361
C -0.033 2.015 -2.642
F 2.670 1.948 2.384
N 1.736 2.158 0.369
O -1.997 -1.273 0.997
H -0.208 -2.443 -0.589
C 0.165 -0.132 0.915
H -1.557 0.646 -3.328
H -2.342 -0.543 1.516
N 0.805 2.411 -1.708

C[C@H](O)c1cc([Si](C)(C)C)cc(S)c1[C@](C)(c1ccsc1)[N+](=O)[O-], C17H23NO3S2Si

Frequencies (harmonic, cm-1): 12, 27, 40, 52, 66, 76, 82, 104, 119, 124, 149, 154, 163, 166, 172, 177, 180, 184, 191, 193, 221, 223, 236, 242, 245, 266, 270, 303, 311, 320, 354, 381, 397, 402, 414, 446, 460, 473, 505, 525, 591, 602, 614, 630, 641, 651, 677, 692, 703, 705, 711, 747, 769, 770, 778, 783, 816, 838, 850, 862, 862, 867, 872, 894, 895, 900, 914, 932, 938, 943, 961, 1045, 1062, 1079, 1097, 1105, 1112, 1134, 1167, 1200, 1217, 1257, 1260, 1268, 1288, 1289, 1291, 1296, 1310, 1367, 1375, 1400, 1401, 1410, 1416, 1426, 1445, 1457, 1459, 1460, 1468, 1470, 1474, 1477, 1486, 1490, 1504, 1508, 1567, 1571, 1607, 1624, 2695, 3026, 3027, 3028, 3045, 3058, 3108, 3109, 3110, 3112, 3114, 3114, 3115, 3127, 3138, 3140, 3160, 3160, 3178, 3222, 3252, 3254, 3793
Zero-point energy: 230.5 kcal/mol
Entropy at 298.15 K (vibrations below 60 cm^-1 counted as 60): 738.5 J/(mol K)
Rotational constants (GHz): 0.297, 0.137, 0.111

47
C[C@H](O)c1cc([Si](C)(C)C)cc(S)c1[C@](C)(c1ccsc1)[N+](=O)[O-] C17H23NO3S2Si
S -0.906 0.268 3.510
H 2.714 0.215 -1.844
H -0.120 1.301 3.836
H -0.585 4.826 1.037
H 1.548 -3.247 2.869
C 0.164 -2.117 1.639
H 2.295 -2.133 1.699
H -3.099 2.777 -1.761
C 0.586 -4.402 0.573
H -0.314 4.423 -3.222
H -2.992 4.531 -1.592
H 3.467 -1.382 -1.782
H 1.624 -2.278 -0.505
Si -0.836 3.454 -1.016
C 0.273 0.808 -0.837
C -0.524 0.365 1.765
H 0.161 -2.187 -2.211
H -1.246 2.359 1.735
N -1.008 -2.396 2.618
C -0.184 4.862 0.023
S -0.008 -5.423 -0.659
H 1.532 -1.508 3.170
H 3.265 -0.433 -0.296
C -2.695 3.581 -1.145
H -1.900 -4.513 -1.900
C 1.459 -1.347 -1.039
O 0.938 -1.633 -2.332
C 1.471 -2.272 2.398
C -0.408 1.828 -0.182
H 0.904 4.827 0.094
C -1.143 -3.158 -0.343
C 0.039 -0.710 1.042
O -2.115 -2.012 2.275
C -0.762 1.587 1.147
H -3.162 3.513 -0.162
C -0.094 -3.216 0.625
C -1.204 -4.286 -1.110
H -0.463 5.824 -0.409
H -0.425 2.669 -3.335
C 0.536 -0.431 -0.245
H 0.619 0.953 -1.853
H 1.023 3.421 -2.662
H -1.822 -2.324 -0.437
C -0.065 3.490 -2.714
C 2.813 -0.693 -1.252
H 1.418 -4.719 1.178
O -0.770 -3.061 3.607

C[C@H](O)c1cc([Si](C)(C)C)cc(S)c1[C@@](C)(c1ccsc1)[N+](=O)[O-], C17H23NO3S2Si

Frequencies (harmonic, cm-1): 14, 29, 39, 62, 71, 82, 85, 98, 116, 125, 154, 155, 158, 168, 171, 179, 184, 188, 194, 204, 226, 236, 241, 261, 268, 276, 288, 308, 314, 320, 348, 373, 397, 415, 435, 451, 467, 473, 512, 524, 594, 599, 616, 627, 638, 658, 677, 695, 703, 704, 705, 737, 769, 770, 779, 798, 811, 838, 848, 862, 866, 868, 873, 892, 896, 898, 903, 926, 936, 950, 973, 1051, 1065, 1081, 1098, 1104, 1113, 1140, 1172, 1203, 1223, 1243, 1267, 1277, 1288, 1289, 1293, 1296, 1324, 1374, 1376, 1400, 1410, 1413, 1425, 1431, 1439, 1457, 1459, 1460, 1469, 1470, 1477, 1478, 1492, 1495, 1504, 1507, 1559, 1571, 1600, 1625, 2683, 3026, 3027, 3027, 3048, 3057, 3092, 3108, 3109, 3111, 3111, 3113, 3114, 3129, 3137, 3140, 3162, 3166, 3168, 3234, 3248, 3258, 3795
Zero-point energy: 230.9 kcal/mol
Entropy at 298.15 K (vibrations below 60 cm^-1 counted as 60): 733.1 J/(mol K)
Rotational constants (GHz): 0.291, 0.139, 0.111

47
C[C@H](O)c1cc([Si](C)(C)C)cc(S)c1[C@@](C)(c1ccsc1)[N+](=O)[O-] C17H23NO3S2Si
O 0.358 2.419 -2.411
H 2.171 -2.527 -3.185
C -3.283 1.064 0.256
C 0.849 -0.246 -1.215
H 3.255 -3.824 -2.689
H -1.397 1.426 -4.046
H -1.146 -2.305 2.531
H 1.343 -0.099 -2.168
C -0.223 0.590 -0.913
C -1.942 1.755 2.285
O -2.521 3.618 -0.077
H 4.492 -0.633 -0.141
C 0.588 -1.403 0.840
H -4.114 1.629 2.735
C 3.118 -3.504 0.591
C -0.808 2.033 3.005
N -1.592 2.907 0.256
S -1.156 2.337 4.641
S -1.384 -0.993 2.665
Si 2.781 -2.299 -0.794
H -1.561 2.077 -1.750
C 1.300 -1.238 -0.345
H -4.056 1.786 0.501
C -2.833 2.114 4.393
C -0.671 1.518 -2.036
C -1.046 0.735 -3.282
H -3.523 2.214 5.213
H 3.990 -4.115 0.355
C -3.115 1.817 3.092
C 4.250 -1.178 -1.053
O -0.420 3.254 0.279
H 2.276 -4.180 0.751
H 0.863 -2.191 1.531
H -0.188 0.193 -3.674
C -0.477 -0.571 1.187
H -3.243 0.945 -0.824
H -3.524 0.100 0.702
H 0.532 2.984 -1.652
H 1.547 -3.882 -2.248
H -1.835 0.018 -3.059
H 4.048 -0.444 -1.834
H 0.205 2.062 2.640
H 5.131 -1.749 -1.351
C 2.403 -3.219 -2.375
H 3.320 -2.987 1.530
C -1.926 1.488 0.792
C -0.840 0.505 0.351